Computed electron affinities of radicals (gas phase, 298.15 K, ±2 kJ/mol)

radical	anion	electron affinity (kJ/mol)
CSC(N)[N]C(=O)c1ccccc1	CSC(N)[N-]C(=O)c1ccccc1	308.4
[C]#Cc1nc(Cc2ccccc2)co1	[C-]#Cc1nc(Cc2ccccc2)co1	348.9
COC[N]S(=O)(=O)c1cccc(C#N)c1	COC[N-]S(=O)(=O)c1cccc(C#N)c1	363.5